Tautomeric equilibria (calculated, isolated molecules, 298.15 K, ±0.3 to 0.7 kcal/mol)

tautomer A: tautomer B | ΔH (A to B) (kcal/mol) | ΔG (A to B) (kcal/mol)
CN(CCc1ccccc1)C(O)=CC#N: CN(CCc1ccccc1)C(=O)CC#N | -14.1 | -13.9
CNC(O)C(=N)[SiH3]: CNC(=O)C(N)[SiH3] | -22.3 | -23.8
CN=C(O)C(N)[SiH3]: CNC(=O)C(N)[SiH3] | -13.2 | -13.8
CNC(O)=C(N)[SiH3]: CNC(=O)C(N)[SiH3] | -18.0 | -18.8
NCc1cccc(C=CC=C(O)O)c1: NCc1cccc(C=CCC(=O)O)c1 | -19.5 | -19.3
CCOc1ccc(NN)c(=NC)[nH]1: CCOc1ccc(NN)c(NC)n1 | -13.6 | -13.6
O=NCC1NCCN1: ON=CC1NCCN1 | -14.9 | -14.8
OC(C=S)=C1C=CCC(S)=C1: O=C(CS)c1cccc(S)c1 | -23.8 | -24.6
O=C(C=S)C1=CCCC(S)=C1: O=C(CS)c1cccc(S)c1 | -34.6 | -34.8
O=C(CS)C1=CC=CC(=S)C1: O=C(CS)c1cccc(S)c1 | -24.0 | -23.9
OC(C=S)=C1CC=CC(=S)C1: O=C(CS)c1cccc(S)c1 | -31.8 | -32.8
COP(=O)(C=C(O)NCc1ccccc1)OC: COP(=O)(CC(=O)NCc1ccccc1)OC | -12.8 | -13.0
COP(=O)(CC(O)=NCc1ccccc1)OC: COP(=O)(CC(=O)NCc1ccccc1)OC | -15.5 | -16.0
N#CCC(=O)CC(=N)O: N#CCC(=O)CC(N)=O | -13.4 | -13.6
N#CCC(O)=CC(=N)O: N#CCC(=O)CC(N)=O | -11.3 | -12.6
N#CCC(O)=CC(N)=O: N#CCC(=O)CC(N)=O | 3.2 | 2.4
N#CCC(=O)C=C(N)O: N#CCC(=O)CC(N)=O | -0.6 | -1.3
COC(O)=C1C=CCCC1c1ccc(Cl)cc1: COC(=O)C1C=CCCC1c1ccc(Cl)cc1 | -21.2 | -21.1
COC(O)=c1ccc2c(c1)N=C(N(C)C)N=2: COC(=O)c1ccc2nc(N(C)C)[nH]c2c1 | -36.4 | -36.0
COC(=O)c1ccc2[nH]c(N(C)C)nc2c1: COC(=O)c1ccc2nc(N(C)C)[nH]c2c1 | -0.6 | -0.6
COC(=O)C1C=CC2=NC(N(C)C)=NC2=C1: COC(=O)c1ccc2nc(N(C)C)[nH]c2c1 | -29.1 | -28.4
CP(C)C=C=[N+]([O-])O: CP(C)C=C[N+](=O)[O-] | -35.2 | -34.9
OC(=NC(F)Br)c1ccccc1: O=C(NC(F)Br)c1ccccc1 | -10.2 | -10.6